# Enthalpies of homolysis (calculated, isolated molecules, 298.15 K, from a machine-learned potential, ±0.5 kcal/mol)

## CCCC(=O)ON=CN(C)C

bond: radicals formed, enthalpy of homolysis (kcal/mol)
- C-H: CCCC(=O)ON=[C]N(C)C + [H] (hydrogen atom), 104.5
- C-H: [CH2]CCC(=O)ON=CN(C)C + [H] (hydrogen atom), 101.7
- C-H: C[CH]CC(=O)ON=CN(C)C + [H] (hydrogen atom), 99.7
- C-N: [CH]=NOC(=O)CCC + C[N]C, 95.0
- C-H: CC[CH]C(=O)ON=CN(C)C + [H] (hydrogen atom), 94.3
- C-H: [CH2]N(C)C=NOC(=O)CCC + [H] (hydrogen atom), 92.2
- C-C: [CH2]CC + CN(C)C=NO[C]=O, 90.6
- C-C: [CH3] (methyl radical) + [CH2]CC(=O)ON=CN(C)C, 89.8
- C-C: [CH2]C (ethyl radical) + [CH2]C(=O)ON=CN(C)C, 85.6
- C-O: CCC[C]=O + CN(C)C=N[O], 78.0
- C-N: CCCC(=O)ON=C[N]C + [CH3] (methyl radical), 75.1
- N-O: CCCC([O])=O + CN(C)C=[N], 53.1

## NCCN(C=O)CCCl

- N-H: [NH]CCN(C=O)CCCl + [H] (hydrogen atom), 99.7
- C-H: NCCN(C=O)C[CH]Cl + [H] (hydrogen atom), 97.5
- C-N: [CH2]CN + O=C[N]CCCl, 95.7
- C-H: NC[CH]N(C=O)CCCl + [H] (hydrogen atom), 94.7
- C-H: NCCN([C]=O)CCCl + [H] (hydrogen atom), 93.8
- C-N: NCC[N]CCCl + [CH]=O (formyl radical), 92.6
- C-N: NCC[N]C=O + [CH2]CCl, 92.2
- C-H: NCCN([CH]CCl)C=O + [H] (hydrogen atom), 91.4
- C-H: N[CH]CN(C=O)CCCl + [H] (hydrogen atom), 90.4
- C-N: [NH2] (amino radical) + [CH2]CN(C=O)CCCl, 85.9
- C-Cl: [CH2]CN(C=O)CCN + [Cl] (chlorine atom), 85.3
- C-C: [CH2]N(C=O)CCN + [CH2]Cl, 80.8
- C-C: [CH2]N + [CH2]N(C=O)CCCl, 76.2

## CC(C)CC(=O)N(C)CF

- C-F: [CH2]N(C)C(=O)CC(C)C + [F] (fluorine atom), 108.4
- C-H: [CH2]C(C)CC(=O)N(C)CF + [H] (hydrogen atom), 101.8
- C-H: CC(C)CC(=O)N(C)[CH]F + [H] (hydrogen atom), 98.4
- C-H: C[C](C)CC(=O)N(C)CF + [H] (hydrogen atom), 96.7
- C-N: C[N]C(=O)CC(C)C + [CH2]F, 95.7
- C-H: [CH2]N(CF)C(=O)CC(C)C + [H] (hydrogen atom), 95.5
- C-H: CC(C)[CH]C(=O)N(C)CF + [H] (hydrogen atom), 94.7
- C-N: CC(C)C[C]=O + C[N]CF, 91.8
- C-N: CC(C)CC(=O)[N]CF + [CH3] (methyl radical), 91.7
- C-C: [CH3] (methyl radical) + C[CH]CC(=O)N(C)CF, 88.8
- C-C: [CH2]C(C)C + CN([C]=O)CF, 86.6
- C-C: C[CH]C (isopropyl radical) + [CH2]C(=O)N(C)CF, 85.0